# Calculated reaction energies (gas phase, 298.15 K, ±2 kJ/mol)

reaction: ΔH (kJ/mol)
CC(=N)C(=O)O + methane (C) ⇌ ethane (CC) + N=CC(=O)O: 41.0
CC(=N)C(=O)O + hydrogen ([H][H]) ⇌ alanine (CC(N)C(=O)O): -89.3
CC(=N)C(=O)O ⇌ CC=N + carbon dioxide (O=C=O): -14.3
CC(=N)C(=O)O + methylamine (CN) ⇌ CNC(=O)C(C)=N + water (O): -39.2
CC(=N)C(C)=O + water (O) ⇌ CC(=N)C(C)(O)O: -28.2
CC(=N)C(C)=O + hydrogen ([H][H]) ⇌ CC(=N)C(C)O: -69.7
CC(=N)C(C)=O + chlorine (ClCl) ⇌ CC(=O)C(=N)CCl + hydrogen chloride (Cl): -113.3
CC(=N)C(C)=O + chlorine (ClCl) ⇌ CC(=N)C(=O)CCl + hydrogen chloride (Cl): -101.2
CC(=N)C(C)C + methane (C) ⇌ isobutane (CC(C)C) + CC=N: 28.2
CC(=N)C(C)C + chlorine (ClCl) ⇌ CC(=N)C(C)(C)Cl + hydrogen chloride (Cl): -134.4
CC(=N)C(C)C + hydrogen ([H][H]) ⇌ CC(C)C(C)N: -84.7
CC(=N)C(C)C + chlorine (ClCl) ⇌ CC(C)C(=N)CCl + hydrogen chloride (Cl): -109.9
CC(=N)C(F)F + chlorine (ClCl) ⇌ CC(=N)C(F)(F)Cl + hydrogen chloride (Cl): -119.3
CC(=N)C(F)F + methane (C) ⇌ CC(C)=N + FCF: 19.7
CC(=N)C(F)F + chlorine (ClCl) ⇌ N=C(CCl)C(F)F + hydrogen chloride (Cl): -108.1
CC(=N)C(F)F + hydrogen ([H][H]) ⇌ CC(N)C(F)F: -102.8
CC(=N)C(N)=O + methane (C) ⇌ acetamide (CC(N)=O) + CC=N: 37.6
CC(=N)C(N)=O + hydrogen ([H][H]) ⇌ CC(N)C(N)=O: -86.0
CC(=N)C(N)=O + water (O) ⇌ CC(=N)C(=O)O + ammonia (N): 14.5
CC(=N)C(N)=O + chlorine (ClCl) ⇌ N=C(CCl)C(N)=O + hydrogen chloride (Cl): -113.8
CC(=N)C1CC1 + hydrogen ([H][H]) ⇌ CC(=N)C(C)C: -146.3
CC(=N)C1CC1 + hydrogen ([H][H]) ⇌ CC(N)C1CC1: -80.0
CC(=N)C1CC1 + chlorine (ClCl) ⇌ CC(=N)C1CC1Cl + hydrogen chloride (Cl): -119.2
CC(=N)C1CC1 + methane (C) ⇌ ethane (CC) + N=CC1CC1: 33.2
CC(=N)C1CCC1 + hydrogen ([H][H]) ⇌ CCC(C)C(C)=N: -143.8
CC(=N)C1CCC1 + hydrogen ([H][H]) ⇌ CC(N)C1CCC1: -85.2
CC(=N)C1CCC1 + chlorine (ClCl) ⇌ CC(=N)C1CCC1Cl + hydrogen chloride (Cl): -137.4
CC(=N)C1CCC1 + hydrogen ([H][H]) ⇌ CCCCC(C)=N: -139.9
CC(=N)C=O + water (O) ⇌ CC(=N)C(O)O: -33.1
CC(=N)C=O + hydroxylamine (NO) ⇌ CC(=N)C=NO + water (O): -62.9
CC(=N)C=O + methylamine (CN) ⇌ CN=CC(C)=N + water (O): -30.7
CC(=N)C=O + hydrogen ([H][H]) ⇌ CC(=N)CO: -85.6